## Conformers of C=C[C@@H](N/C=C/N(C)C)c1ccco1 (computed, isolated molecules, atoms numbered as in the SMILES, hydrogens last, machine-learned potential, ±0.004 eV)

{"conformer": "1", "shape": "C1-C2-C3-N4 123°; C2-C3-N4-C5 -167°; C3-N4-C5-C6 130°; C5-C6-N7-C8 140°; C2-C3-C10-C11 -96°", "relative_energy_ev": 0.000}
{"conformer": "2", "shape": "C1-C2-C3-N4 12°; C2-C3-N4-C5 -174°; C3-N4-C5-C6 16°; C5-C6-N7-C8 136°; C2-C3-C10-C11 107°", "relative_energy_ev": 0.013}
{"conformer": "3", "shape": "C1-C2-C3-N4 -119°; C2-C3-N4-C5 -171°; C3-N4-C5-C6 -137°; C5-C6-N7-C8 134°; C2-C3-C10-C11 -108°", "relative_energy_ev": 0.018}
{"conformer": "4", "shape": "C1-C2-C3-N4 -14°; C2-C3-N4-C5 -77°; C3-N4-C5-C6 -133°; C5-C6-N7-C8 134°; C2-C3-C10-C11 -18°", "relative_energy_ev": 0.024}
{"conformer": "5", "shape": "C1-C2-C3-N4 -11°; C2-C3-N4-C5 -164°; C3-N4-C5-C6 -10°; C5-C6-N7-C8 135°; C2-C3-C10-C11 -99°", "relative_energy_ev": 0.032}